Computed effects of one substituent (isolated molecules, 298.15 K, machine-learned potential, ±0.5 kcal/mol)

Bond dissociation enthalpy

| substituent | molecule | product | bond dissociation enthalpy (kcal/mol) |
| --- | --- | --- | --- |
| chloro | NCC(Cl)CO | NCC(Cl)[CH]O + [H] | 89.1 |
| acetoxy | CC(=O)OC(CN)CO | CC(=O)OC([CH]O)CN + [H] | 92.2 |
| 4-nitrophenyl | NCC(CO)c1ccc([N+](=O)[O-])cc1 | NCC([CH]O)c1ccc([N+](=O)[O-])cc1 + [H] | 92.6 |
| methyl | CC(CN)CO | CC([CH]O)CN + [H] | 92.9 |
| H | NCCCO | NCC[CH]O + [H] | 92.9 |
| trifluoromethyl | NCC(CO)C(F)(F)F | NCC([CH]O)C(F)(F)F + [H] | 93.0 |
| methoxymethyl | COCC(CN)CO | COCC([CH]O)CN + [H] | 93.6 |
| dihydroxyboryl | NCC(CO)B(O)O | NCC([CH]O)B(O)O + [H] | 96.2 |

| substituent | molecule | product | bond dissociation enthalpy (kcal/mol) |
| --- | --- | --- | --- |
| 2-oxopropyl | COC(=N)CCC(C)=O | [CH3] + CC(=O)CCC(=N)[O] | 76.6 |
| dihydroxyboryl | COC(=N)CB(O)O | [CH3] + N=C([O])CB(O)O | 77.3 |
| ethyl | CCCC(=N)OC | CCCC(=N)[O] + [CH3] | 78.0 |
| benzyl | COC(=N)CCc1ccccc1 | [CH3] + N=C([O])CCc1ccccc1 | 78.9 |
| formyl | COC(=N)CC=O | [CH3] + N=C([O])CC=O | 78.9 |
| 4-chlorophenyl | COC(=N)Cc1ccc(Cl)cc1 | [CH3] + N=C([O])Cc1ccc(Cl)cc1 | 79.9 |
| cyanomethyl | COC(=N)CCC#N | [CH3] + N#CCCC(=N)[O] | 79.9 |
| phenoxy | COC(=N)COc1ccccc1 | [CH3] + N=C([O])COc1ccccc1 | 82.2 |

Proton affinity

| substituent | molecule | product | proton affinity (kcal/mol) |
| --- | --- | --- | --- |
| bromo | CC#CCOCBr | CC#CC[OH+]CBr | 184.5 |
| H | CC#CCOC | CC#CC[OH+]C | 194.3 |
| silyl | CC#CCOC[SiH3] | CC#CC[OH+]C[SiH3] | 196.1 |
| ethyl | CC#CCOCCC | CC#CC[OH+]CCC | 199.0 |
| tert-butyl | CC#CCOCC(C)(C)C | CC#CC[OH+]CC(C)(C)C | 201.0 |
| acetyl | CC#CCOCC(C)=O | CC#CC[OH+]CC(C)=O | 203.4 |